Conformers, computed (isolated molecules, atoms numbered as in the SMILES, hydrogens last, ±0.1 kcal/mol)

C[C@@H]1CC[C@@H](OC(F)(F)F)[C@@H]1P(C)C:

| conformer | shape | relative energy (kcal/mol) |
| --- | --- | --- |
| 1 | C4-C5-O6-C7 -91°; C5-O6-C7-F8 175°; C5-C11-P12-C13 75° | 0.00 |
| 2 | C4-C5-O6-C7 -144°; C5-O6-C7-F8 64°; C5-C11-P12-C13 156° | 0.71 |
| 3 | C4-C5-O6-C7 -82°; C5-O6-C7-F8 -179°; C5-C11-P12-C13 52° | 1.75 |
| 4 | C4-C5-O6-C7 -162°; C5-O6-C7-F8 -72°; C5-C11-P12-C13 167° | 2.30 |
| 5 | C4-C5-O6-C7 71°; C5-O6-C7-F8 -37°; C5-C11-P12-C13 74° | 3.61 |

C[C@@H]1CC[C@H](OC(F)(F)F)[C@@H]1P(C)C:

| conformer | shape | relative energy (kcal/mol) |
| --- | --- | --- |
| 1 | C4-C5-O6-C7 91°; C5-O6-C7-F8 -175°; C5-C11-P12-C13 165° | 0.00 |
| 2 | C4-C5-O6-C7 101°; C5-O6-C7-F8 -176°; C5-C11-P12-C13 163° | 0.11 |
| 3 | C4-C5-O6-C7 99°; C5-O6-C7-F8 -178°; C5-C11-P12-C13 57° | 1.76 |
| 4 | C4-C5-O6-C7 147°; C5-O6-C7-F8 175°; C5-C11-P12-C13 66° | 1.83 |

NNc1ncnc([C@@H](NC(=O)N[C@@H]2CCN2)c2nnc[nH]2)n1:

| conformer | shape | relative energy (kcal/mol) |
| --- | --- | --- |
| 1 | H23-N1-N2-C3 41°; N1-N2-C3-N4 -169°; N6-C7-C8-N9 -13°; C7-C8-N9-C10 -163°; C8-N9-C10-O11 -4°; hydrogen bond N21-H···O11 1.99 Å | 0.00 |
| 2 | H23-N1-N2-C3 -46°; N1-N2-C3-N4 167°; N6-C7-C8-N9 146°; C7-C8-N9-C10 -169°; C8-N9-C10-O11 1°; hydrogen bond N9-H···N16 2.10 Å; hydrogen bond N21-H···O11 1.98 Å | 3.18 |
| 3 | H23-N1-N2-C3 -75°; N1-N2-C3-N4 10°; N6-C7-C8-N9 -18°; C7-C8-N9-C10 -62°; C8-N9-C10-O11 -9° | 3.48 |
| 4 | H23-N1-N2-C3 57°; N1-N2-C3-N4 0°; N6-C7-C8-N9 40°; C7-C8-N9-C10 51°; C8-N9-C10-O11 17°; hydrogen bond N21-H···O11 1.98 Å | 3.60 |
| 5 | H23-N1-N2-C3 70°; N1-N2-C3-N4 -8°; N6-C7-C8-N9 -25°; C7-C8-N9-C10 -169°; C8-N9-C10-O11 2°; hydrogen bond N21-H···O11 2.00 Å | 6.38 |

COc1n[nH]nc1C#Cc1c(CNN)cc(SC)cc1[Si](C)(C)C:

| conformer | shape | relative energy (kcal/mol) |
| --- | --- | --- |
| 1 | C1-O2-C3-N4 2°; C10-C11-C12-N13 109°; C11-C12-N13-N14 -75°; C12-N13-N14-H32 84°; C15-C16-S17-C18 2° | 0.00 |
| 2 | C1-O2-C3-N4 0°; C10-C11-C12-N13 74°; C11-C12-N13-N14 58°; C12-N13-N14-H32 -84°; C15-C16-S17-C18 -179° | 0.15 |
| 3 | C1-O2-C3-N4 -1°; C10-C11-C12-N13 112°; C11-C12-N13-N14 -71°; C12-N13-N14-H32 85°; C15-C16-S17-C18 2° | 0.32 |
| 4 | C1-O2-C3-N4 0°; C10-C11-C12-N13 75°; C11-C12-N13-N14 -163°; C12-N13-N14-H32 84°; C15-C16-S17-C18 1° | 0.35 |
| 5 | C1-O2-C3-N4 0°; C10-C11-C12-N13 -77°; C11-C12-N13-N14 -180°; C12-N13-N14-H32 -84°; C15-C16-S17-C18 -176° | 1.53 |

CO[C@@H]1CCN(OC(C)=O)C1:

| conformer | shape | relative energy (kcal/mol) |
| --- | --- | --- |
| 1 | C1-O2-C3-C4 -175°; C5-N6-O7-C8 166°; N6-O7-C8-C9 -177° | 0.00 |
| 2 | C1-O2-C3-C4 -168°; C5-N6-O7-C8 -168°; N6-O7-C8-C9 175° | 0.52 |
| 3 | C1-O2-C3-C4 -78°; C5-N6-O7-C8 -125°; N6-O7-C8-C9 0° | 0.69 |
| 4 | C1-O2-C3-C4 -78°; C5-N6-O7-C8 124°; N6-O7-C8-C9 -180° | 1.01 |
| 5 | C1-O2-C3-C4 -174°; C5-N6-O7-C8 -123°; N6-O7-C8-C9 0° | 1.24 |

O=C(O)C=C=CCC(F)(F)F:

| conformer | shape | relative energy (kcal/mol) |
| --- | --- | --- |
| 1 | O1-C2-O3-H12 0°; O1-C2-C4-C5 -178°; C5-C6-C7-C8 -120°; C6-C7-C8-F9 63° | 0.00 |
| 2 | O1-C2-O3-H12 0°; O1-C2-C4-C5 -179°; C5-C6-C7-C8 -120°; C6-C7-C8-F9 -58° | 0.19 |
| 3 | O1-C2-O3-H12 0°; O1-C2-C4-C5 -2°; C5-C6-C7-C8 118°; C6-C7-C8-F9 178° | 0.24 |
| 4 | O1-C2-O3-H12 178°; O1-C2-C4-C5 173°; C5-C6-C7-C8 -106°; C6-C7-C8-F9 60° | 2.72 |